**Tautomeric equilibria, calculated (isolated molecules, 298.15 K, machine-learned potential, ±0.02 eV)**

| tautomer A | tautomer B | ΔH (A to B) (eV) | ΔG (A to B) (eV) | B at equilibrium (%) |
| --- | --- | --- | --- | --- |
| NC(=O)COC(=O)C(N)C(F)(F)F | N=C(O)COC(O)=C(N)C(F)(F)F | 1.404 | 1.403 | <1 |
| NC(=O)COC(=O)C(N)C(F)(F)F | NC(O)=COC(=O)C(N)C(F)(F)F | 1.067 | 1.050 | <1 |
| NC(=O)COC(=O)C(N)C(F)(F)F | N=C(O)COC(=O)C(N)C(F)(F)F | 0.571 | 0.562 | <1 |
| NC(=O)COC(=O)C(N)C(F)(F)F | NC(O)=COC(O)=C(N)C(F)(F)F | 1.911 | 1.916 | <1 |
| NC(=O)COC(=O)C(N)C1CC1 | N=C(O)COC(=O)C(N)C1CC1 | 0.554 | 0.531 | <1 |
| NC(=O)COC(=O)C(N)C1CC1 | N=C(C1CC1)C(O)OCC(N)=O | 0.705 | 0.688 | <1 |
| NC(=O)COC(=O)C(N)C1CC1 | NC(O)=COC(O)C(N)=C1CC1 | 2.259 | 2.271 | <1 |
| NC(=O)COC(=O)C(N)C1CC1 | N=C(O)COC(O)=C(N)C1CC1 | 1.536 | 1.549 | <1 |
| NC(=O)COC(=O)C(N)CO | N=C(O)COC(O)=C(N)CO | 1.772 | 1.717 | <1 |
| NC(=O)COC(=O)C(N)CO | N=C(O)COC(O)C(N)=CO | 1.541 | 1.494 | <1 |
| NC(=O)COC(=O)C(N)CO | N=C(CO)C(O)OC=C(N)O | 2.074 | 1.999 | <1 |
| NC(=O)COC(=O)C(N)CO | NC(O)=COC(O)=C(N)CO | 2.227 | 2.164 | <1 |